Computed effects of one substituent (isolated molecules, 298.15 K, ±0.03 eV)

Bond dissociation enthalpy

| substituent | molecule | product | bond dissociation enthalpy (eV) |
| --- | --- | --- | --- |
| carbamoyl | CS(=O)(=O)c1ccc(C(N)=O)cc1 | CS(=O)(=O)c1c[c]c(C(N)=O)cc1 + [H] | 4.829 |
| dimethylamino | CN(C)c1ccc(S(C)(=O)=O)cc1 | CN(C)c1[c]cc(S(C)(=O)=O)cc1 + [H] | 4.845 |
| acetyl | CC(=O)c1ccc(S(C)(=O)=O)cc1 | CC(=O)c1[c]cc(S(C)(=O)=O)cc1 + [H] | 4.869 |
| vinyl | C=Cc1ccc(S(C)(=O)=O)cc1 | C=Cc1[c]cc(S(C)(=O)=O)cc1 + [H] | 4.881 |
| ethyl | CCc1ccc(S(C)(=O)=O)cc1 | CCc1[c]cc(S(C)(=O)=O)cc1 + [H] | 4.902 |
| H | methylsulfonylbenzene (CS(=O)(=O)c1ccccc1) | CS(=O)(=O)c1c[c]ccc1 + [H] | 4.910 |
| acetamido | CC(=O)Nc1ccc(S(C)(=O)=O)cc1 | CC(=O)Nc1[c]cc(S(C)(=O)=O)cc1 + [H] | 4.916 |
| cyano | CS(=O)(=O)c1ccc(C#N)cc1 | CS(=O)(=O)c1c[c]c(C#N)cc1 + [H] | 4.987 |

| substituent | molecule | product | bond dissociation enthalpy (eV) |
| --- | --- | --- | --- |
| formyl | COC(=O)CNC(=O)c1cccc(C=O)c1 | COC(=O)CNC(=O)c1[c]ccc(C=O)c1 + [H] | 4.829 |
| isopropyl | COC(=O)CNC(=O)c1cccc(C(C)C)c1 | COC(=O)CNC(=O)c1[c]ccc(C(C)C)c1 + [H] | 4.831 |
| carbamoyl | COC(=O)CNC(=O)c1cccc(C(N)=O)c1 | COC(=O)CNC(=O)c1[c]ccc(C(N)=O)c1 + [H] | 4.834 |
| vinyl | C=Cc1cccc(C(=O)NCC(=O)OC)c1 | C=Cc1cc[c]c(C(=O)NCC(=O)OC)c1 + [H] | 4.835 |
| methoxycarbonyl | COC(=O)CNC(=O)c1cccc(C(=O)OC)c1 | COC(=O)CNC(=O)c1[c]ccc(C(=O)OC)c1 + [H] | 4.841 |
| cyano | COC(=O)CNC(=O)c1cccc(C#N)c1 | COC(=O)CNC(=O)c1[c]ccc(C#N)c1 + [H] | 4.848 |
| acetoxy | COC(=O)CNC(=O)c1cccc(OC(C)=O)c1 | COC(=O)CNC(=O)c1[c]ccc(OC(C)=O)c1 + [H] | 4.854 |
| dimethylamino | COC(=O)CNC(=O)c1cccc(N(C)C)c1 | COC(=O)CNC(=O)c1[c]ccc(N(C)C)c1 + [H] | 4.871 |

Proton affinity

| substituent | molecule | product | proton affinity (eV) |
| --- | --- | --- | --- |
| trifluoromethoxy | N=C(COC(F)(F)F)c1ccco1 | [NH2+]=C(COC(F)(F)F)c1ccco1 | 9.752 |
| carboxy | N=C(CC(=O)O)c1ccco1 | [NH2+]=C(CC(=O)O)c1ccco1 | 9.993 |
| H | CC(=N)c1ccco1 | CC(=[NH2+])c1ccco1 | 10.001 |
| 4-(trifluoromethyl)phenyl | N=C(Cc1ccc(C(F)(F)F)cc1)c1ccco1 | [NH2+]=C(Cc1ccc(C(F)(F)F)cc1)c1ccco1 | 10.005 |
| acetoxy | CC(=O)OCC(=N)c1ccco1 | CC(=O)OCC(=[NH2+])c1ccco1 | 10.052 |
| 2-thienyl | N=C(Cc1cccs1)c1ccco1 | [NH2+]=C(Cc1cccs1)c1ccco1 | 10.164 |
| 4-methoxyphenyl | COc1ccc(CC(=N)c2ccco2)cc1 | COc1ccc(CC(=[NH2+])c2ccco2)cc1 | 10.301 |